Conformers of NNCOc1ncccc1N (computed, gas phase, atoms numbered as in the SMILES, hydrogens last, machine-learned potential, ±0.4 kJ/mol)

conformer  shape                                                                                                                       energy above the lowest (kJ/mol)
1          H12-N1-N2-C3 -158°; N1-N2-C3-O4 -60°; N2-C3-O4-C5 -72°; C3-O4-C5-N6 2°; C9-C10-N11-H20 -162°                                0.0
2          H12-N1-N2-C3 31°; N1-N2-C3-O4 -58°; N2-C3-O4-C5 174°; C3-O4-C5-N6 5°; C9-C10-N11-H20 27°                                    5.2
3          H12-N1-N2-C3 19°; N1-N2-C3-O4 -75°; N2-C3-O4-C5 95°; C3-O4-C5-N6 -15°; C9-C10-N11-H20 -30°; hydrogen bond N1-H···N6 2.14 Å  7.9
4          H12-N1-N2-C3 -85°; N1-N2-C3-O4 65°; N2-C3-O4-C5 179°; C3-O4-C5-N6 -2°; C9-C10-N11-H20 160°                                  9.2
5          H12-N1-N2-C3 -158°; N1-N2-C3-O4 -65°; N2-C3-O4-C5 178°; C3-O4-C5-N6 2°; C9-C10-N11-H20 160°                                 9.5